# Tautomers, computed (gas phase, 298.15 K, ±0.4 to 0.9 kcal/mol)

tautomer A	tautomer B	ΔH (A to B) (kcal/mol)	ΔG (A to B) (kcal/mol)
C=C(O)NCC(O)CN=[N+]=[N-]	CC(=O)NCC(O)CN=[N+]=[N-]	-27.0	-27.4
CC(O)=NCC(O)CN=[N+]=[N-]	CC(=O)NCC(O)CN=[N+]=[N-]	-14.2	-14.5
C=C(O)OC1CC(C(C)C)C(=O)O1	CC(=O)OC1CC(C(C)C)C(=O)O1	-24.9	-25.7
C=C(O)OC1CC(C(C)C)=C(O)O1	CC(=O)OC1CC(C(C)C)C(=O)O1	-48.3	-48.4
CC(=O)OC1CC(C(C)C)=C(O)O1	CC(=O)OC1CC(C(C)C)C(=O)O1	-23.3	-22.6
C#CCC(C=O)=CC=CC	C#CCC(C=O)C=CC=C	7.3	7.0
C#CCC(C=CC=C)=CO	C#CCC(C=O)C=CC=C	-3.1	-3.7
Nc1cccnc1C(O)=NC1=C2CCCCC=C2C=NN1	Nc1cccnc1C(=O)Nc1nncc2c1CCCCC2	-23.9	-23.8
N=C1C=CC=NC1C(=O)NC1=C2CCCCC=C2C=NN1	Nc1cccnc1C(=O)Nc1nncc2c1CCCCC2	-48.0	-47.4
Nc1cccnc1C(O)=Nc1nncc2c1CCCCC2	Nc1cccnc1C(=O)Nc1nncc2c1CCCCC2	-9.2	-9.5
N=C1CC=CN=C1C(O)=Nc1nncc2c1CCCCC2	Nc1cccnc1C(=O)Nc1nncc2c1CCCCC2	-40.9	-40.5
C=CC(N)=C(O)NC	C=CC(N)C(=O)NC	-16.6	-17.1
C=CC(N)C(O)=NC	C=CC(N)C(=O)NC	-13.7	-14.0
C=CC(=N)C(O)NC	C=CC(N)C(=O)NC	-19.9	-20.5
CN(C)CC(N=O)P(C)C	CN(C)CC(=NO)P(C)C	-15.8	-15.4